Computed deprotonation enthalpies (isolated molecules, 298.15 K, ±0.02 eV)

N#CNC(C(=O)O)c1ccc(F)cc1:

ion formed: atom; deprotonation enthalpy (eV)
N#CNC(C(=O)[O-])c1ccc(F)cc1: O; 13.815
N#C[N-]C(C(=O)O)c1ccc(F)cc1: N; 14.008
N#CN[C-](C(=O)O)c1ccc(F)cc1: C; 14.605

N#CNC(C(=O)O)c1ccco1:

N#CNC(C(=O)[O-])c1ccco1: O; 13.952
N#C[N-]C(C(=O)O)c1ccco1: N; 14.165
N#CN[C-](C(=O)O)c1ccco1: C; 14.642

N#CNC(CN)C(=O)O:

N#CNC(CN)C(=O)[O-]: O; 14.016
N#C[N-]C(CN)C(=O)O: N; 14.472
N#CN[C-](CN)C(=O)O: C; 15.412

N#Cc1ccc(C(NBr)C(=O)O)cc1:

N#Cc1ccc(C(NBr)C(=O)[O-])cc1: O; 13.860